## Bonds broken and formed (calculated, isolated molecules, 298.15 K, bond dissociation enthalpies in kcal/mol, ±0.6 kcal/mol)

NCc1cccc(S(=O)(=O)NCBr)c1 + Br → NBr + Cc1cccc(S(=O)(=O)NCBr)c1: ΔH 19.0 kcal/mol
  broken: N-C in NCc1cccc(S(=O)(=O)NCBr)c1 74.0, Br-H in Br 87.2
  formed: N-Br in NBr 52.1, C-H in Cc1cccc(S(=O)(=O)NCBr)c1 90.1

NCc1cccc(S(=O)(=O)NCC(=O)O)c1 + C → CN + Cc1cccc(S(=O)(=O)NCC(=O)O)c1: ΔH 6.6 kcal/mol
  broken: N-C in NCc1cccc(S(=O)(=O)NCC(=O)O)c1 76.0, C-H in C 104.7
  formed: N-C in CN 84.2, C-H in Cc1cccc(S(=O)(=O)NCC(=O)O)c1 89.9

NCc1cccc(S(=O)(=O)NCCl)c1 + S → SCCl + NCc1cccc(S(N)(=O)=O)c1: ΔH 2.7 kcal/mol
  broken: C-N in NCc1cccc(S(=O)(=O)NCCl)c1 89.1, S-H in S 90.9
  formed: C-S in SCCl 71.1, N-H in NCc1cccc(S(N)(=O)=O)c1 106.2